## Computed proton affinities (gas phase, 298.15 K, ±0.5 kcal/mol)

### C=CN1CCC(O)C1

{"ion_formed": "C=C[NH+]1CCC(O)C1", "atom": "N", "proton_affinity_kcal_per_mol": 224.0}

### O=CC1=CCC1

{"ion_formed": "[OH+]=CC1=CCC1", "atom": "O", "proton_affinity_kcal_per_mol": 198.3}

### COC(=O)c1ccc2nc(CN)[nH]c2c1

{"ion_formed": "COC(=O)c1ccc2[nH+]c(CN)[nH]c2c1", "atom": "N", "proton_affinity_kcal_per_mol": 231.7}
{"ion_formed": "COC(=O)c1ccc2nc(C[NH3+])[nH]c2c1", "atom": "N", "proton_affinity_kcal_per_mol": 219.2}
{"ion_formed": "COC(=[OH+])c1ccc2nc(CN)[nH]c2c1", "atom": "O", "proton_affinity_kcal_per_mol": 211.3}

### O=C1CC(S)CN1O

{"ion_formed": "ON1CC(S)CC1=[OH+]", "atom": "O", "proton_affinity_kcal_per_mol": 208.4}
{"ion_formed": "O=C1CC([SH2+])CN1O", "atom": "S", "proton_affinity_kcal_per_mol": 182.2}

### Oc1ccc2cccnc2c1

{"ion_formed": "Oc1ccc2ccc[nH+]c2c1", "atom": "N", "proton_affinity_kcal_per_mol": 229.5}
{"ion_formed": "[OH2+]c1ccc2cccnc2c1", "atom": "O", "proton_affinity_kcal_per_mol": 177.6}

### CC(=O)OCC=CN

{"ion_formed": "CC(=O)OCC=C[NH3+]", "atom": "N", "proton_affinity_kcal_per_mol": 217.0}

### O=C(O)CCC(F)Cl

{"ion_formed": "OC(=[OH+])CCC(F)Cl", "atom": "O", "proton_affinity_kcal_per_mol": 194.1}

### COc1nncnc1N(C)C1(C=O)CCNC1

{"ion_formed": "COc1n[nH+]cnc1N(C)C1(C=O)CCNC1", "atom": "N", "proton_affinity_kcal_per_mol": 235.5}
{"ion_formed": "COc1nncnc1N(C)C1(C=O)CC[NH2+]C1", "atom": "N", "proton_affinity_kcal_per_mol": 229.9}
{"ion_formed": "COc1nnc[nH+]c1N(C)C1(C=O)CCNC1", "atom": "N", "proton_affinity_kcal_per_mol": 226.7}
{"ion_formed": "COc1[nH+]ncnc1N(C)C1(C=O)CCNC1", "atom": "N", "proton_affinity_kcal_per_mol": 222.7}
{"ion_formed": "COc1nncnc1[NH+](C)C1(C=O)CCNC1", "atom": "N", "proton_affinity_kcal_per_mol": 217.3}